**Vibrations, calculated (isolated molecules, harmonic)**

**CO[C@H]1CC[C@H](C)[C@H](Cc2ccccc2)C1, C15H22O**

Harmonic vibrations (cm^-1): 30, 43, 52, 78, 112, 138, 180, 207, 211, 243, 248, 267, 333, 356, 388, 404, 411, 413, 469, 514, 537, 581, 606, 629, 700, 712, 751, 782, 819, 832, 844, 860, 882, 907, 927, 948, 968, 987, 1002, 1004, 1018, 1021, 1034, 1050, 1060, 1080, 1102, 1118, 1130, 1150, 1164, 1172, 1183, 1186, 1198, 1213, 1221, 1234, 1256, 1270, 1306, 1326, 1341, 1344, 1361, 1362, 1369, 1376, 1387, 1397, 1402, 1415, 1423, 1477, 1480, 1485, 1488, 1495, 1498, 1506, 1512, 1514, 1525, 1532, 1631, 1653, 2975, 2993, 3008, 3019, 3022, 3034, 3037, 3038, 3045, 3054, 3075, 3082, 3085, 3094, 3107, 3115, 3131, 3166, 3168, 3184, 3192, 3206
Zero-point energy: 895.2 kJ/mol
Entropy at 298.15 K (vibrations below 60 cm^-1 counted as 60): 515.8 J/(mol K)
Rotational constants (GHz): 0.872, 0.343, 0.285

**CO[C@H]1CC[C@H](C)[C@@H](Cc2ccccc2)C1, C15H22O**

Harmonic vibrations (cm^-1): 27, 44, 50, 70, 89, 130, 162, 201, 204, 234, 253, 279, 324, 337, 368, 387, 411, 429, 451, 490, 499, 535, 579, 595, 629, 712, 756, 792, 825, 854, 859, 880, 890, 927, 942, 952, 979, 987, 998, 1004, 1019, 1042, 1050, 1068, 1075, 1083, 1108, 1129, 1146, 1156, 1171, 1176, 1183, 1198, 1200, 1202, 1236, 1240, 1263, 1284, 1304, 1313, 1332, 1335, 1346, 1352, 1360, 1376, 1385, 1396, 1399, 1413, 1419, 1480, 1486, 1487, 1492, 1493, 1502, 1504, 1507, 1514, 1520, 1533, 1632, 1654, 2949, 2979, 2993, 2998, 3010, 3017, 3028, 3032, 3036, 3058, 3068, 3088, 3090, 3093, 3098, 3120, 3136, 3164, 3170, 3184, 3194, 3206
Zero-point energy: 893.6 kJ/mol
Entropy at 298.15 K (vibrations below 60 cm^-1 counted as 60): 523.9 J/(mol K)
Rotational constants (GHz): 0.704, 0.345, 0.258

**CO[C@H]1CC[C@@H](C)[C@@H](Cc2ccccc2)C1, C15H22O**

Harmonic vibrations (cm^-1): 28, 46, 51, 70, 98, 136, 162, 196, 223, 227, 245, 268, 318, 361, 377, 405, 411, 429, 470, 486, 500, 534, 590, 629, 638, 712, 759, 790, 817, 848, 859, 876, 880, 928, 947, 960, 977, 987, 1000, 1004, 1018, 1022, 1034, 1050, 1072, 1094, 1111, 1113, 1142, 1152, 1169, 1173, 1182, 1192, 1198, 1225, 1228, 1236, 1253, 1278, 1301, 1314, 1334, 1340, 1347, 1362, 1372, 1376, 1391, 1395, 1397, 1418, 1421, 1480, 1486, 1488, 1490, 1495, 1502, 1507, 1514, 1518, 1520, 1533, 1632, 1654, 2950, 2992, 2999, 3010, 3024, 3025, 3030, 3040, 3045, 3060, 3070, 3078, 3088, 3094, 3110, 3119, 3135, 3164, 3169, 3184, 3193, 3206
Zero-point energy: 894.5 kJ/mol
Entropy at 298.15 K (vibrations below 60 cm^-1 counted as 60): 521.6 J/(mol K)
Rotational constants (GHz): 0.762, 0.326, 0.261

**C=C[C@H](OC/C=C\NC(C)=O)[S@@](C)=O, C9H15NO3S**

Harmonic vibrations (cm^-1): 25, 46, 57, 78, 91, 102, 114, 137, 173, 187, 202, 213, 244, 270, 286, 328, 345, 372, 422, 478, 521, 556, 602, 616, 633, 666, 695, 754, 783, 798, 947, 955, 965, 968, 970, 986, 1002, 1008, 1019, 1025, 1052, 1063, 1078, 1085, 1169, 1189, 1228, 1267, 1287, 1298, 1319, 1332, 1358, 1405, 1410, 1438, 1451, 1456, 1468, 1490, 1498, 1530, 1573, 1687, 1709, 1768, 3014, 3036, 3050, 3056, 3090, 3136, 3155, 3158, 3161, 3163, 3170, 3206, 3225, 3259, 3424
Zero-point energy: 619.4 kJ/mol
Entropy at 298.15 K (vibrations below 60 cm^-1 counted as 60): 539.6 J/(mol K)
Rotational constants (GHz): 0.997, 0.382, 0.313

**COC(=O)OB(OCCl)c1c(Br)nc(S)nc1[N+](=O)[O-], C7H6BBrClN3O6S**

Harmonic vibrations (cm^-1): 21, 27, 33, 42, 50, 65, 92, 105, 110, 128, 147, 153, 166, 176, 188, 208, 236, 257, 309, 324, 340, 363, 390, 400, 429, 475, 491, 525, 550, 636, 646, 688, 748, 754, 755, 771, 810, 813, 841, 912, 958, 963, 1006, 1019, 1084, 1133, 1191, 1201, 1230, 1253, 1270, 1281, 1308, 1338, 1351, 1377, 1396, 1428, 1486, 1500, 1509, 1519, 1536, 1619, 1659, 1804, 2716, 3072, 3112, 3158, 3190, 3190
Zero-point energy: 406.9 kJ/mol
Entropy at 298.15 K (vibrations below 60 cm^-1 counted as 60): 630.5 J/(mol K)
Rotational constants (GHz): 0.273, 0.172, 0.154